A distorted molecule: computed positions (Å) and forces (eV/Å, ±0.009); atoms in the order of the SMILES, hydrogens last

C[Si](C)(C)[C@@H]1CC[C@@H](F)C1

Energy above the relaxed shape: 10.048 eV

atom x y z Fx Fy Fz
C1 2.271 1.468 -0.465 4.223 -1.443 0.686
Si2 0.583 1.341 0.105 -1.292 -1.278 3.620
C3 0.394 2.028 2.050 -1.906 1.009 -3.525
C4 -0.690 2.255 -0.724 3.004 -9.598 -5.092
C5 0.142 -0.518 0.008 1.021 2.172 11.666
C6 0.297 -1.247 -1.135 0.067 -10.030 4.673
C7 -0.739 -2.514 -1.052 3.015 2.485 -1.650
C8 -1.339 -2.514 0.187 -2.034 3.080 8.457
F9 -0.827 -3.264 1.482 -0.042 0.698 -3.207
C10 -1.291 -0.846 0.886 1.411 -2.066 -13.170
H11 3.054 0.874 0.353 -2.383 1.407 -2.175
H12 2.747 2.464 -0.506 -0.417 -0.393 -0.334
H13 2.402 0.898 -1.440 0.008 0.873 1.042
H14 1.167 1.457 2.475 0.230 -1.140 1.618
H15 -0.843 1.864 2.295 4.021 0.722 -0.120
H16 0.877 3.097 1.987 -1.729 -1.601 0.345
H17 -1.606 1.996 -0.702 -6.612 -1.630 1.884
H18 -0.570 3.139 -0.829 1.382 11.149 -1.250
H19 -0.821 1.794 -2.029 1.309 1.319 2.965
H20 0.923 -1.006 0.888 -1.627 1.377 -2.039
H21 0.040 -0.668 -1.761 -2.927 6.588 -9.891
H22 1.238 -1.662 -1.167 2.113 -0.431 -0.865
H23 -0.312 -3.394 -1.315 2.152 -2.797 -0.192
H24 -1.377 -2.483 -1.872 -2.048 0.753 -1.021
H25 -2.366 -2.662 0.339 -1.227 -1.034 -0.464
H26 -2.073 -0.407 0.077 0.963 -0.471 2.719
H27 -1.475 -0.917 1.836 -0.676 0.282 5.321